Calculated bond lengths and angles (gas phase, atoms numbered as in the SMILES, hydrogens last):

CS[C@H]1[C@H]2[C@@H](CCCCS[C@@H]2C=O)CC[C@@]1([N+](=O)[O-])S(N)(=O)=O:

bond: length (Å)
C1-S2: 1.806
S2-C3: 1.832
C3-C4: 1.549
C4-C5: 1.532
C5-C6: 1.533
C6-C7: 1.524
C7-C8: 1.532
C8-C9: 1.531
C9-S10: 1.825
S10-C11: 1.816
C11-C12: 1.513
C12=O13: 1.205
C5-C14: 1.523
C14-C15: 1.517
C15-C16: 1.531
C16-N17: 1.527
N17=O18: 1.218
N17-O19: 1.221
C16-S20: 1.863
S20-N21: 1.617
S20=O22: 1.426
S20=O23: 1.421
C16-C3: 1.535
C11-C4: 1.539

angle: value (degrees)
C1-S2-C3: 101.0
S2-C3-C4: 111.9
S2-C3-C16: 111.3
C4-C3-C16: 114.4
C3-C4-C5: 110.5
C3-C4-C11: 108.1
C5-C4-C11: 113.1
C4-C5-C6: 112.6
C4-C5-C14: 111.1
C6-C5-C14: 110.8
C5-C6-C7: 113.4
C6-C7-C8: 114.2
C7-C8-C9: 115.2
C8-C9-S10: 117.0

CS(=O)(=O)c1n[nH]c(Nc2cc3ccncc3c3ncncc23)n1:

bond: length (Å)
C1-S2: 1.761
S2=O3: 1.429
S2=O4: 1.427
S2-C5: 1.771
C5:N6: 1.313
N6:N7: 1.359
N7:C8: 1.348
C8-N9: 1.371
N9-C10: 1.405
C10:C11: 1.361
C11:C12: 1.433
C12:C13: 1.406
C13:C14: 1.376
C14:N15: 1.351
N15:C16: 1.321
C16:C17: 1.408
C17:C18: 1.441
C18:N19: 1.349
N19:C20: 1.318
C20:N21: 1.347
N21:C22: 1.320
C22:C23: 1.405
C8:N24: 1.317
N24:C5: 1.363
C23:C10: 1.443
C17:C12: 1.404
C23:C18: 1.406

angle: value (degrees)
C1-S2-O3: 108.3
C1-S2-O4: 109.4
C1-S2-C5: 101.5
O3-S2-O4: 120.9
O3-S2-C5: 107.2
O4-S2-C5: 107.8
S2-C5-N6: 121.7
S2-C5-N24: 121.9
N6-C5-N24: 116.3
C5-N6-N7: 101.3
N6-N7-C8: 110.2
N7-C8-N9: 124.9
N7-C8-N24: 110.3
N9-C8-N24: 124.6

O=C(O)C/C=C/C[N+](=O)[O-]:

bond: length (Å)
O1=C2: 1.202
C2-O3: 1.347
C2-C4: 1.507
C4-C5: 1.493
C5=C6: 1.331
C6-C7: 1.492
C7-N8: 1.502
N8=O9: 1.219
N8-O10: 1.221

angle: value (degrees)
O1-C2-O3: 123.0
O1-C2-C4: 125.8
O3-C2-C4: 111.2
C2-C4-C5: 112.2
C4-C5-C6: 123.4
C5-C6-C7: 122.2
C6-C7-N8: 109.6
C7-N8-O9: 117.8
C7-N8-O10: 116.5
O9-N8-O10: 125.6

COC(=O)CN[C@H]1C[C@H]1CN:

bond: length (Å)
C1-O2: 1.433
O2-C3: 1.340
C3=O4: 1.205
C3-C5: 1.517
C5-N6: 1.444
N6-C7: 1.439
C7-C8: 1.503
C8-C9: 1.505
C9-C10: 1.508
C10-N11: 1.461
C9-C7: 1.503

angle: value (degrees)
C1-O2-C3: 114.6
O2-C3-O4: 123.9
O2-C3-C5: 111.3
O4-C3-C5: 124.8
C3-C5-N6: 114.2
C5-N6-C7: 112.7
N6-C7-C8: 116.6
N6-C7-C9: 118.4
C8-C7-C9: 60.1
C7-C8-C9: 60.0
C8-C9-C10: 119.5
C8-C9-C7: 59.9
C10-C9-C7: 120.7
C9-C10-N11: 115.3

N#Cc1cnnc(N)n1:

bond: length (Å)
N1#C2: 1.157
C2-C3: 1.442
C3:C4: 1.393
C4:N5: 1.332
N5:N6: 1.316
N6:C7: 1.350
C7-N8: 1.348
C7:N9: 1.341
N9:C3: 1.324

angle: value (degrees)
N1-C2-C3: 177.4
C2-C3-C4: 120.1
C2-C3-N9: 117.8
C4-C3-N9: 122.0
C3-C4-N5: 120.3
C4-N5-N6: 119.3
N5-N6-C7: 118.2
N6-C7-N8: 116.2
N6-C7-N9: 126.3
N8-C7-N9: 117.6
C7-N9-C3: 113.9

CC(=O)OCCc1cccc(CN)c1:

bond: length (Å)
C1-C2: 1.497
C2=O3: 1.206
C2-O4: 1.346
O4-C5: 1.435
C5-C6: 1.525
C6-C7: 1.503
C7:C8: 1.396
C8:C9: 1.388
C9:C10: 1.392
C10:C11: 1.391
C11-C12: 1.504
C12-N13: 1.468
C11:C14: 1.394
C14:C7: 1.391

angle: value (degrees)
C1-C2-O3: 125.6
C1-C2-O4: 110.9
O3-C2-O4: 123.4
C2-O4-C5: 115.9
O4-C5-C6: 112.1
C5-C6-C7: 112.3
C6-C7-C8: 121.4
C6-C7-C14: 119.9
C8-C7-C14: 118.7
C7-C8-C9: 120.5
C8-C9-C10: 120.1
C9-C10-C11: 120.2
C10-C11-C12: 121.3
C10-C11-C14: 119.0